# Isomers, calculated (isolated molecules, 298.15 K)

## C11H12N2O3 (±3 kJ/mol)

isomer: enthalpy above the lowest of these (kJ/mol)
COc1ccc([C@@](O)(C#N)CC(N)=O)cc1: 0.0
CC(=O)N[C@@H]1C[C@H]1c1ccc([N+](=O)[O-])cc1: 269.8

## C5H14BNO2Si (±1.9 kJ/mol)

C[Si](C)(C)CC(=N)B(O)O: 0.0
C[Si](C)(C)[C@@H]1N[C@H]1B(O)O: 83.7

## C14H22N2O2S (±1.2 kJ/mol)

C#C[C@@]12CCC[C@@H](C)NC[C@]1(C)[C@H](C(=O)O)SCN2: 0.0
C#C[C@@]12CCC[C@H](C)NC[C@@]1(C)[C@H](C(=O)O)SCN2: 3.7
C#C[C@@]12CCC[C@@H](C)NC[C@]1(C)[C@@H](C(=O)O)SCN2: 10.6
C#C[C@@]12CCC[C@@H](C)NC[C@@]1(C)[C@@H](C(=O)O)SCN2: 11.7

## C10H17NO2 (±1 kJ/mol)

C=C(CO/C=C/C(C)C)NC(C)=O: 0.0
C=C(CO/C=C\C(C)C)NC(C)=O: 6.4